Conformers of C=C[C@@H](N)C(=O)NCF, computed (isolated molecules, atoms numbered as in the SMILES, hydrogens last, ±0.4 kJ/mol)

conformer	shape	ΔE (kJ/mol)
1	C1-C2-C3-N4 11°; C2-C3-N4-H14 41°; C2-C3-C5-O6 36°; C3-C5-N7-C8 176°; C5-N7-C8-F9 -93°; hydrogen bond N7-H···N4 2.13 Å	0.0
2	C1-C2-C3-N4 -7°; C2-C3-N4-H14 -166°; C2-C3-C5-O6 79°; C3-C5-N7-C8 -178°; C5-N7-C8-F9 94°	0.0
3	C1-C2-C3-N4 127°; C2-C3-N4-H14 -48°; C2-C3-C5-O6 83°; C3-C5-N7-C8 170°; C5-N7-C8-F9 -92°	2.7
4	C1-C2-C3-N4 108°; C2-C3-N4-H14 -66°; C2-C3-C5-O6 26°; C3-C5-N7-C8 175°; C5-N7-C8-F9 -90°	4.5
5	C1-C2-C3-N4 129°; C2-C3-N4-H14 160°; C2-C3-C5-O6 -150°; C3-C5-N7-C8 170°; C5-N7-C8-F9 -91°	4.6